## Proton affinities (computed, gas phase, 298.15 K, from a machine-learned potential, ±2 kJ/mol)

### CSCC(C)OC(C)=O

ion formed	atom	proton affinity (kJ/mol)
CSCC(C)OC(C)=[OH+]	O	848.9
C[SH+]CC(C)OC(C)=O	S	843.6
CSCC(C)[OH+]C(C)=O	O	806.1

### Cc1ccc(CC(=O)OC(C)CCC#N)cc1

ion formed	atom	proton affinity (kJ/mol)
Cc1ccc(CC(=O)OC(C)CCC#[NH+])cc1	N	863.8
Cc1ccc(CC(=[OH+])OC(C)CCC#N)cc1	O	855.9
Cc1ccc(CC(=O)[OH+]C(C)CCC#N)cc1	O	795.0

### C#CCCC(=O)OC=C

ion formed	atom	proton affinity (kJ/mol)
C#CCCC(=[OH+])OC=C	O	841.5
C#CCCC(=O)[OH+]C=C	O	762.2